## Conformers (computed, isolated molecules, atoms numbered as in the SMILES, hydrogens last, ±0.1 kcal/mol)

### OC[C@H]1CC[C@@H]([C@@H](O)c2cnsn2)CCN1

{"conformer": "1", "shape": "H17-O1-C2-C3 172°; O1-C2-C3-C4 -180°; C5-C6-C7-O8 61°; C6-C7-O8-H27 2°; C6-C7-C9-C10 -121°; hydrogen bond O8-H···N16 1.82 Å", "energy_above_the_lowest_kcal_per_mol": 0.00}
{"conformer": "2", "shape": "H17-O1-C2-C3 -55°; O1-C2-C3-C4 -55°; C5-C6-C7-O8 60°; C6-C7-O8-H27 5°; C6-C7-C9-C10 -122°; hydrogen bond O8-H···N16 1.82 Å", "energy_above_the_lowest_kcal_per_mol": 1.78}
{"conformer": "3", "shape": "H17-O1-C2-C3 -78°; O1-C2-C3-C4 71°; C5-C6-C7-O8 61°; C6-C7-O8-H27 1°; C6-C7-C9-C10 -123°; hydrogen bond O8-H···N16 1.83 Å", "energy_above_the_lowest_kcal_per_mol": 2.70}
{"conformer": "4", "shape": "H17-O1-C2-C3 -42°; O1-C2-C3-C4 -63°; C5-C6-C7-O8 179°; C6-C7-O8-H27 79°; C6-C7-C9-C10 105°; hydrogen bond O1-H···N16 2.25 Å", "energy_above_the_lowest_kcal_per_mol": 2.88}
{"conformer": "5", "shape": "H17-O1-C2-C3 -41°; O1-C2-C3-C4 -64°; C5-C6-C7-O8 -179°; C6-C7-O8-H27 -174°; C6-C7-C9-C10 -67°; hydrogen bond O1-H···N16 2.25 Å", "energy_above_the_lowest_kcal_per_mol": 2.89}

### OC[C@H]1CC[C@H](CC2CCCC2)C1

{"conformer": "1", "shape": "H14-O1-C2-C3 -179°; O1-C2-C3-C4 -63°; C5-C6-C7-C8 180°; C6-C7-C8-C9 -62°", "energy_above_the_lowest_kcal_per_mol": 0.00}
{"conformer": "2", "shape": "H14-O1-C2-C3 -65°; O1-C2-C3-C4 -60°; C5-C6-C7-C8 -179°; C6-C7-C8-C9 -179°", "energy_above_the_lowest_kcal_per_mol": 0.14}
{"conformer": "3", "shape": "H14-O1-C2-C3 179°; O1-C2-C3-C4 -63°; C5-C6-C7-C8 59°; C6-C7-C8-C9 61°", "energy_above_the_lowest_kcal_per_mol": 0.19}
{"conformer": "4", "shape": "H14-O1-C2-C3 -180°; O1-C2-C3-C4 61°; C5-C6-C7-C8 178°; C6-C7-C8-C9 -62°", "energy_above_the_lowest_kcal_per_mol": 0.24}
{"conformer": "5", "shape": "H14-O1-C2-C3 180°; O1-C2-C3-C4 61°; C5-C6-C7-C8 62°; C6-C7-C8-C9 62°", "energy_above_the_lowest_kcal_per_mol": 0.33}

### OC[C@H]1CC[C@H](Cl)[C@H](Cl)[C@@H]1/C=N/c1ncnc2nnsc12

{"conformer": "1", "shape": "H22-O1-C2-C3 -81°; O1-C2-C3-C4 -70°; C8-C10-C11-N12 138°; C11-N12-C13-N14 -38°; C2 on C3 equatorial; Cl7 on C6 equatorial; Cl9 on C8 axial; C11 on C10 equatorial; hydrogen bond O1-H···N12 2.26 Å", "energy_above_the_lowest_kcal_per_mol": 0.00}
{"conformer": "2", "shape": "H22-O1-C2-C3 96°; O1-C2-C3-C4 156°; C8-C10-C11-N12 115°; C11-N12-C13-N14 -57°; C2 on C3 equatorial; Cl7 on C6 equatorial; Cl9 on C8 axial; C11 on C10 equatorial; hydrogen bond O1-H···N14 2.19 Å", "energy_above_the_lowest_kcal_per_mol": 0.31}
{"conformer": "3", "shape": "H22-O1-C2-C3 93°; O1-C2-C3-C4 154°; C8-C10-C11-N12 117°; C11-N12-C13-N14 -51°; C2 on C3 equatorial; Cl7 on C6 equatorial; Cl9 on C8 axial; C11 on C10 equatorial; hydrogen bond O1-H···N14 2.16 Å", "energy_above_the_lowest_kcal_per_mol": 0.32}
{"conformer": "4", "shape": "H22-O1-C2-C3 176°; O1-C2-C3-C4 59°; C8-C10-C11-N12 103°; C11-N12-C13-N14 -39°; C2 on C3 equatorial; Cl7 on C6 equatorial; Cl9 on C8 axial; C11 on C10 equatorial", "energy_above_the_lowest_kcal_per_mol": 1.55}
{"conformer": "5", "shape": "H22-O1-C2-C3 81°; O1-C2-C3-C4 -64°; C8-C10-C11-N12 88°; C11-N12-C13-N14 -40°; C2 on C3 equatorial; Cl7 on C6 equatorial; Cl9 on C8 axial; C11 on C10 equatorial", "energy_above_the_lowest_kcal_per_mol": 2.13}

### OC[C@H]1CC[C@H](Cl)[C@H](Cl)[C@@H]1/C=N\c1ncnc2nnsc12

{"conformer": "1", "shape": "H22-O1-C2-C3 -180°; O1-C2-C3-C4 -68°; C8-C10-C11-N12 112°; C11-N12-C13-N14 -63°; C2 on C3 equatorial; Cl7 on C6 equatorial; Cl9 on C8 axial; C11 on C10 equatorial", "energy_above_the_lowest_kcal_per_mol": 0.00}
{"conformer": "2", "shape": "H22-O1-C2-C3 83°; O1-C2-C3-C4 -71°; C8-C10-C11-N12 110°; C11-N12-C13-N14 -61°; C2 on C3 equatorial; Cl7 on C6 equatorial; Cl9 on C8 axial; C11 on C10 equatorial", "energy_above_the_lowest_kcal_per_mol": 1.05}
{"conformer": "3", "shape": "H22-O1-C2-C3 176°; O1-C2-C3-C4 172°; C8-C10-C11-N12 97°; C11-N12-C13-N14 -67°; C2 on C3 equatorial; Cl7 on C6 equatorial; Cl9 on C8 axial; C11 on C10 equatorial", "energy_above_the_lowest_kcal_per_mol": 1.40}
{"conformer": "4", "shape": "H22-O1-C2-C3 173°; O1-C2-C3-C4 173°; C8-C10-C11-N12 99°; C11-N12-C13-N14 -75°; C2 on C3 equatorial; Cl7 on C6 equatorial; Cl9 on C8 axial; C11 on C10 equatorial", "energy_above_the_lowest_kcal_per_mol": 1.40}
{"conformer": "5", "shape": "H22-O1-C2-C3 175°; O1-C2-C3-C4 173°; C8-C10-C11-N12 98°; C11-N12-C13-N14 -78°; C2 on C3 equatorial; Cl7 on C6 equatorial; Cl9 on C8 axial; C11 on C10 equatorial", "energy_above_the_lowest_kcal_per_mol": 1.42}

### OC[C@H]1CC[C@@H](Cl)[C@H](Cl)[C@@H]1/C=N/c1ncnc2nnsc12

{"conformer": "1", "shape": "H22-O1-C2-C3 -77°; O1-C2-C3-C4 -71°; C8-C10-C11-N12 146°; C11-N12-C13-N14 36°; C2 on C3 equatorial; Cl7 on C6 axial; Cl9 on C8 axial; C11 on C10 equatorial; hydrogen bond O1-H···N12 2.17 Å", "energy_above_the_lowest_kcal_per_mol": 0.00}
{"conformer": "2", "shape": "H22-O1-C2-C3 -170°; O1-C2-C3-C4 -63°; C8-C10-C11-N12 99°; C11-N12-C13-N14 -40°; C2 on C3 equatorial; Cl7 on C6 axial; Cl9 on C8 axial; C11 on C10 equatorial", "energy_above_the_lowest_kcal_per_mol": 1.29}
{"conformer": "3", "shape": "H22-O1-C2-C3 -177°; O1-C2-C3-C4 -67°; C8-C10-C11-N12 -115°; C11-N12-C13-N14 42°; C2 on C3 equatorial; Cl7 on C6 axial; Cl9 on C8 axial; C11 on C10 equatorial", "energy_above_the_lowest_kcal_per_mol": 1.39}
{"conformer": "4", "shape": "H22-O1-C2-C3 52°; O1-C2-C3-C4 141°; C8-C10-C11-N12 -131°; C11-N12-C13-N14 -29°; C2 on C3 equatorial; Cl7 on C6 axial; Cl9 on C8 axial; C11 on C10 equatorial; hydrogen bond O1-H···N12 1.92 Å", "energy_above_the_lowest_kcal_per_mol": 1.51}
{"conformer": "5", "shape": "H22-O1-C2-C3 180°; O1-C2-C3-C4 61°; C8-C10-C11-N12 99°; C11-N12-C13-N14 29°; C2 on C3 equatorial; Cl7 on C6 axial; Cl9 on C8 axial; C11 on C10 equatorial", "energy_above_the_lowest_kcal_per_mol": 2.05}

### OC[C@H]1CC[C@H](F)OC[C@H]1NO

{"conformer": "1", "shape": "H13-O1-C2-C3 -179°; O1-C2-C3-C4 -63°; C9-C10-N11-O12 -73°; C10-N11-O12-H26 132°; hydrogen bond N11-H···O1 2.13 Å", "energy_above_the_lowest_kcal_per_mol": 0.00}
{"conformer": "2", "shape": "H13-O1-C2-C3 78°; O1-C2-C3-C4 -61°; C9-C10-N11-O12 -72°; C10-N11-O12-H26 132°; hydrogen bond N11-H···O1 2.19 Å", "energy_above_the_lowest_kcal_per_mol": 0.59}
{"conformer": "3", "shape": "H13-O1-C2-C3 -171°; O1-C2-C3-C4 -179°; C9-C10-N11-O12 77°; C10-N11-O12-H26 -129°; hydrogen bond N11-H···O1 2.29 Å", "energy_above_the_lowest_kcal_per_mol": 1.06}
{"conformer": "4", "shape": "H13-O1-C2-C3 83°; O1-C2-C3-C4 -68°; C9-C10-N11-O12 -63°; C10-N11-O12-H26 119°; hydrogen bond N11-H···O1 2.21 Å", "energy_above_the_lowest_kcal_per_mol": 1.14}
{"conformer": "5", "shape": "H13-O1-C2-C3 -45°; O1-C2-C3-C4 -56°; C9-C10-N11-O12 -56°; C10-N11-O12-H26 -123°", "energy_above_the_lowest_kcal_per_mol": 1.28}